Calculated conformers (isolated molecules, atoms numbered as in the SMILES, hydrogens last, machine-learned potential, ±0.4 kJ/mol)

**C=C[C@@H](S/C=C\OC(C)=O)C1CC1**

| conformer | shape | energy above the lowest (kJ/mol) |
| --- | --- | --- |
| 1 | C1-C2-C3-S4 118°; C2-C3-S4-C5 -59°; C3-S4-C5-C6 -172°; C5-C6-O7-C8 180°; C6-O7-C8-C9 178° | 0.00 |
| 2 | C1-C2-C3-S4 -123°; C2-C3-S4-C5 62°; C3-S4-C5-C6 161°; C5-C6-O7-C8 -178°; C6-O7-C8-C9 179° | 1.66 |
| 3 | C1-C2-C3-S4 117°; C2-C3-S4-C5 -65°; C3-S4-C5-C6 -168°; C5-C6-O7-C8 177°; C6-O7-C8-C9 179° | 2.96 |
| 4 | C1-C2-C3-S4 117°; C2-C3-S4-C5 -64°; C3-S4-C5-C6 -169°; C5-C6-O7-C8 -180°; C6-O7-C8-C9 -179° | 2.98 |
| 5 | C1-C2-C3-S4 -128°; C2-C3-S4-C5 -68°; C3-S4-C5-C6 171°; C5-C6-O7-C8 175°; C6-O7-C8-C9 179° | 7.90 |

**C=C[C@@H](S/C=C/OC(C)=O)N(C)C**

| conformer | shape | energy above the lowest (kJ/mol) |
| --- | --- | --- |
| 1 | C1-C2-C3-S4 -145°; C2-C3-S4-C5 45°; C3-S4-C5-C6 -108°; C5-C6-O7-C8 -173°; C6-O7-C8-C9 -178° | 0.00 |
| 2 | C1-C2-C3-S4 0°; C2-C3-S4-C5 -85°; C3-S4-C5-C6 130°; C5-C6-O7-C8 177°; C6-O7-C8-C9 180° | 2.70 |
| 3 | C1-C2-C3-S4 109°; C2-C3-S4-C5 -69°; C3-S4-C5-C6 -118°; C5-C6-O7-C8 -175°; C6-O7-C8-C9 -179° | 2.77 |
| 4 | C1-C2-C3-S4 110°; C2-C3-S4-C5 -69°; C3-S4-C5-C6 -124°; C5-C6-O7-C8 178°; C6-O7-C8-C9 179° | 2.87 |
| 5 | C1-C2-C3-S4 -144°; C2-C3-S4-C5 -151°; C3-S4-C5-C6 -139°; C5-C6-O7-C8 -179°; C6-O7-C8-C9 180° | 3.38 |

**C=C[C@@H](S/C=C\OC(C)=O)N(C)C**

| conformer | shape | energy above the lowest (kJ/mol) |
| --- | --- | --- |
| 1 | C1-C2-C3-S4 22°; C2-C3-S4-C5 52°; C3-S4-C5-C6 166°; C5-C6-O7-C8 -179°; C6-O7-C8-C9 179° | 0.00 |
| 2 | C1-C2-C3-S4 3°; C2-C3-S4-C5 -79°; C3-S4-C5-C6 179°; C5-C6-O7-C8 176°; C6-O7-C8-C9 178° | 1.01 |
| 3 | C1-C2-C3-S4 111°; C2-C3-S4-C5 71°; C3-S4-C5-C6 -166°; C5-C6-O7-C8 180°; C6-O7-C8-C9 180° | 2.66 |
| 4 | C1-C2-C3-S4 113°; C2-C3-S4-C5 -70°; C3-S4-C5-C6 -159°; C5-C6-O7-C8 173°; C6-O7-C8-C9 178° | 2.81 |

**C=C[C@@H](S/C=C/OC(C)=O)S(C)(=O)=O**

| conformer | shape | energy above the lowest (kJ/mol) |
| --- | --- | --- |
| 1 | C1-C2-C3-S4 121°; C2-C3-S4-C5 50°; C3-S4-C5-C6 -122°; C5-C6-O7-C8 -178°; C6-O7-C8-C9 -179° | 0.00 |
| 2 | C1-C2-C3-S4 117°; C2-C3-S4-C5 48°; C3-S4-C5-C6 -116°; C5-C6-O7-C8 -176°; C6-O7-C8-C9 -179° | 2.48 |
| 3 | C1-C2-C3-S4 121°; C2-C3-S4-C5 65°; C3-S4-C5-C6 130°; C5-C6-O7-C8 173°; C6-O7-C8-C9 -179° | 6.24 |
| 4 | C1-C2-C3-S4 121°; C2-C3-S4-C5 65°; C3-S4-C5-C6 130°; C5-C6-O7-C8 171°; C6-O7-C8-C9 179° | 6.29 |
| 5 | C1-C2-C3-S4 116°; C2-C3-S4-C5 -76°; C3-S4-C5-C6 -122°; C5-C6-O7-C8 -177°; C6-O7-C8-C9 -180° | 7.39 |

**C=C[C@@H](S/C=C\OC(C)=O)S(C)(=O)=O**

| conformer | shape | energy above the lowest (kJ/mol) |
| --- | --- | --- |
| 1 | C1-C2-C3-S4 128°; C2-C3-S4-C5 55°; C3-S4-C5-C6 -153°; C5-C6-O7-C8 178°; C6-O7-C8-C9 -179° | 0.00 |
| 2 | C1-C2-C3-S4 123°; C2-C3-S4-C5 54°; C3-S4-C5-C6 -150°; C5-C6-O7-C8 175°; C6-O7-C8-C9 179° | 0.03 |
| 3 | C1-C2-C3-S4 5°; C2-C3-S4-C5 -160°; C3-S4-C5-C6 85°; C5-C6-O7-C8 173°; C6-O7-C8-C9 178° | 3.23 |
| 4 | C1-C2-C3-S4 123°; C2-C3-S4-C5 -160°; C3-S4-C5-C6 152°; C5-C6-O7-C8 -177°; C6-O7-C8-C9 -179° | 3.31 |
| 5 | C1-C2-C3-S4 119°; C2-C3-S4-C5 -75°; C3-S4-C5-C6 -164°; C5-C6-O7-C8 -180°; C6-O7-C8-C9 179° | 6.41 |

**C=C[C@@H](S/C=C/OC(C)=O)c1ccc(C)cc1**

| conformer | shape | energy above the lowest (kJ/mol) |
| --- | --- | --- |
| 1 | C1-C2-C3-S4 111°; C2-C3-S4-C5 -61°; C3-S4-C5-C6 -123°; C5-C6-O7-C8 -175°; C6-O7-C8-C9 -179° | 0.00 |
| 2 | C1-C2-C3-S4 108°; C2-C3-S4-C5 172°; C3-S4-C5-C6 123°; C5-C6-O7-C8 175°; C6-O7-C8-C9 178° | 1.42 |
| 3 | C1-C2-C3-S4 111°; C2-C3-S4-C5 -65°; C3-S4-C5-C6 120°; C5-C6-O7-C8 179°; C6-O7-C8-C9 -180° | 1.77 |
| 4 | C1-C2-C3-S4 120°; C2-C3-S4-C5 76°; C3-S4-C5-C6 -124°; C5-C6-O7-C8 -179°; C6-O7-C8-C9 -179° | 3.45 |
| 5 | C1-C2-C3-S4 120°; C2-C3-S4-C5 76°; C3-S4-C5-C6 -123°; C5-C6-O7-C8 -175°; C6-O7-C8-C9 -178° | 3.47 |